## Computed vibrations (gas phase, harmonic)

### CS(=O)(=O)[C@H]1C[C@@H]1/C=C/Cl, C6H9ClO2S

Harmonic vibrations (cm^-1): 45, 59, 112, 135, 180, 199, 220, 267, 312, 336, 390, 412, 457, 517, 534, 715, 787, 807, 836, 887, 910, 921, 957, 969, 981, 998, 1086, 1097, 1124, 1176, 1184, 1215, 1251, 1296, 1317, 1354, 1376, 1413, 1461, 1463, 1487, 1683, 3062, 3154, 3165, 3168, 3174, 3175, 3188, 3210, 3254
Zero-point energy: 90.7 kcal/mol
Entropy at 298.15 K (vibrations below 60 cm^-1 counted as 60): 437.1 J/(mol K)
Rotational constants (GHz): 2.557, 0.376, 0.358

### CS(=O)(=O)[C@H]1C[C@@H]1/C=C\Cl, C6H9ClO2S

Harmonic vibrations (cm^-1): 20, 56, 90, 166, 167, 205, 241, 296, 312, 365, 378, 488, 512, 538, 597, 702, 744, 757, 796, 889, 904, 922, 942, 972, 980, 998, 1088, 1094, 1116, 1158, 1179, 1220, 1256, 1284, 1344, 1354, 1378, 1422, 1462, 1463, 1487, 1683, 3060, 3154, 3159, 3167, 3172, 3188, 3193, 3232, 3254
Zero-point energy: 90.9 kcal/mol
Entropy at 298.15 K (vibrations below 60 cm^-1 counted as 60): 432.8 J/(mol K)
Rotational constants (GHz): 1.886, 0.524, 0.469

### COC(=O)c1ccc(Cl)c(CCl)c1, C9H8Cl2O2

Harmonic vibrations (cm^-1): 40, 48, 76, 105, 131, 142, 163, 240, 267, 284, 304, 324, 378, 454, 514, 520, 553, 599, 699, 719, 769, 778, 811, 857, 915, 926, 950, 987, 1030, 1078, 1144, 1157, 1182, 1186, 1219, 1238, 1285, 1300, 1323, 1337, 1447, 1481, 1493, 1496, 1508, 1516, 1620, 1652, 1782, 3069, 3106, 3152, 3170, 3184, 3196, 3210, 3226
Zero-point energy: 96.3 kcal/mol
Entropy at 298.15 K (vibrations below 60 cm^-1 counted as 60): 473.7 J/(mol K)
Rotational constants (GHz): 1.159, 0.317, 0.259

### C=CCCC(=O)Cc1ccco1, C10H12O2

Harmonic vibrations (cm^-1): 28, 40, 63, 72, 87, 122, 219, 251, 316, 342, 386, 438, 471, 579, 610, 657, 686, 737, 752, 771, 817, 840, 880, 889, 902, 923, 936, 953, 1010, 1030, 1033, 1043, 1099, 1118, 1159, 1179, 1193, 1226, 1241, 1274, 1289, 1316, 1322, 1364, 1395, 1424, 1449, 1453, 1458, 1485, 1550, 1645, 1693, 1774, 3029, 3047, 3054, 3069, 3096, 3114, 3139, 3167, 3233, 3257, 3269, 3294
Zero-point energy: 124.0 kcal/mol
Entropy at 298.15 K (vibrations below 60 cm^-1 counted as 60): 459.0 J/(mol K)
Rotational constants (GHz): 1.997, 0.451, 0.419

### CCC(=O)/C=C/[C@H](O)CCl, C7H11ClO2

Harmonic vibrations (cm^-1): 31, 61, 77, 79, 143, 151, 214, 217, 250, 272, 330, 384, 448, 475, 543, 599, 693, 755, 799, 857, 875, 901, 967, 1014, 1019, 1049, 1069, 1093, 1147, 1164, 1215, 1239, 1273, 1285, 1309, 1328, 1375, 1397, 1423, 1431, 1462, 1476, 1501, 1508, 1696, 1758, 2996, 3026, 3056, 3060, 3094, 3134, 3137, 3163, 3167, 3199, 3810
Zero-point energy: 107.5 kcal/mol
Entropy at 298.15 K (vibrations below 60 cm^-1 counted as 60): 454.1 J/(mol K)
Rotational constants (GHz): 4.062, 0.349, 0.332